**Conformers of COC(=O)[C@H]1O[C@@H]1SC, calculated (gas phase, atoms numbered as in the SMILES, hydrogens last, from a machine-learned potential, ±0.1 kcal/mol)**

conformer	shape	energy above the lowest (kcal/mol)
1	C1-O2-C3-O4 -1°; O2-C3-C5-O6 149°; O6-C7-S8-C9 81°	0.00
2	C1-O2-C3-O4 -1°; O2-C3-C5-O6 -29°; O6-C7-S8-C9 79°	0.32
3	C1-O2-C3-O4 0°; O2-C3-C5-O6 151°; O6-C7-S8-C9 -170°	1.86